Distorted molecules, calculated positions (Å) and forces (eV/Å, ±0.009). Atoms in the order of the SMILES, hydrogens last

**C/N=C(\CC1CC1)SC**

Energy above the relaxed shape: 0.628 eV

atom x y z Fx Fy Fz
C1 1.572 1.844 -0.489 -0.054 -0.657 1.500
N2 1.523 0.437 -0.827 2.315 1.584 -0.183
C3 0.446 -0.147 -0.854 -3.136 -1.898 -0.025
C4 -0.963 0.350 -0.512 2.482 3.884 0.722
C5 -1.125 0.550 0.996 1.474 1.288 -1.300
C6 -2.484 0.438 1.552 -1.774 2.423 1.664
C7 -1.505 -0.600 1.808 0.729 -2.599 1.595
S8 0.360 -1.875 -1.260 -0.078 -0.093 0.000
C9 2.093 -2.253 -1.505 -0.713 2.700 -1.584
H10 2.043 1.897 0.501 -0.182 0.114 -0.017
H11 0.614 2.358 -0.428 -0.006 0.033 -0.216
H12 2.256 2.333 -1.124 0.531 0.635 -0.996
H13 -1.663 -0.298 -0.861 -2.032 -1.904 -1.016
H14 -1.125 1.373 -1.030 0.164 -1.608 0.668
H15 -0.438 1.307 1.449 -0.729 -0.817 -0.434
H16 -3.322 0.266 0.900 -0.015 -0.179 -0.210
H17 -2.736 1.140 2.393 0.236 -0.826 -0.959
H18 -1.696 -1.555 1.322 0.315 0.214 -0.058
H19 -1.075 -0.735 2.818 -0.376 0.267 -0.728
H20 2.186 -3.223 -1.809 0.025 -2.735 -0.498
H21 2.471 -1.641 -2.353 -0.141 -0.154 0.777
H22 2.620 -2.055 -0.629 0.964 0.325 1.301

**C=Cc1cc(C2CC2)no1**

Energy above the relaxed shape: 2.054 eV

atom x y z Fx Fy Fz
C1 -0.706 -3.678 1.503 -0.693 2.003 0.929
C2 -0.174 -2.802 0.589 -1.379 -2.157 2.360
C3 -0.291 -1.377 0.712 1.414 0.048 -4.481
C4 0.168 -0.430 -0.301 -3.590 -2.568 7.491
C5 -0.229 0.700 0.293 -1.934 6.040 1.956
C6 -0.050 2.183 -0.151 1.138 -3.780 -3.020
C7 -0.074 2.429 -1.764 3.746 -1.670 6.518
C8 1.228 2.424 -0.860 -0.217 2.918 -0.797
N9 -0.915 0.559 1.469 0.768 0.780 -2.059
O10 -0.984 -0.794 1.633 0.068 -0.525 1.333
H11 -0.657 -4.768 1.463 0.114 0.511 -0.254
H12 -1.276 -3.207 2.379 0.935 -0.996 -1.265
H13 0.290 -3.276 -0.234 0.681 0.346 -0.945
H14 0.656 -0.642 -1.091 3.267 -1.270 -5.236
H15 -0.429 2.936 0.423 -1.069 1.513 1.564
H16 -0.151 1.561 -2.251 -0.799 -2.679 -2.226
H17 -0.402 3.316 -2.030 -1.621 3.719 -1.582
H18 1.943 1.652 -0.977 0.245 -0.891 -0.133
H19 1.772 3.417 -0.720 -1.074 -1.343 -0.151